# Proton affinities (calculated, isolated molecules, 298.15 K, from a machine-learned potential, ±0.5 kcal/mol)

## C#Cc1ncccc1F

| ion formed | atom | proton affinity (kcal/mol) |
| --- | --- | --- |
| C#Cc1[nH+]cccc1F | N | 217.2 |

## C=C(C)c1ccccn1

| ion formed | atom | proton affinity (kcal/mol) |
| --- | --- | --- |
| C=C(C)c1cccc[nH+]1 | N | 227.4 |

## C=CCc1cccnc1

| ion formed | atom | proton affinity (kcal/mol) |
| --- | --- | --- |
| C=CCc1ccc[nH+]c1 | N | 226.0 |